**Conformers, calculated (isolated molecules, atoms numbered as in the SMILES, hydrogens last, from a machine-learned potential, ±0.4 kJ/mol)**

CS(=O)(=O)N1CCO[C@@H](C=O)C1:

conformer: shape, relative energy (kJ/mol)
- 1: C1-S2-N5-C6 -72°; O8-C9-C10-O11 151°; S2 on N5 equatorial; C10 on C9 equatorial, 0.00
- 2: C1-S2-N5-C6 -138°; O8-C9-C10-O11 156°; S2 on N5 equatorial; C10 on C9 axial, 3.90
- 3: C1-S2-N5-C6 -136°; O8-C9-C10-O11 154°; S2 on N5 axial; C10 on C9 equatorial, 4.10
- 4: C1-S2-N5-C6 87°; O8-C9-C10-O11 168°; S2 on N5 equatorial; C10 on C9 equatorial, 7.77

CS(=O)(=O)N1CCO[C@@H](F)C1:

- 1: C1-S2-N5-C6 70°; S2 on N5 equatorial; F10 on C9 axial, 0.00
- 2: C1-S2-N5-C6 -92°; S2 on N5 equatorial; F10 on C9 axial, 2.50
- 3: C1-S2-N5-C6 -71°; S2 on N5 equatorial; F10 on C9 equatorial, 5.54
- 4: C1-S2-N5-C6 -127°; S2 on N5 axial; F10 on C9 equatorial, 10.70
- 5: C1-S2-N5-C6 80°; S2 on N5 axial; F10 on C9 equatorial, 15.74

CS(=O)(=O)N1CCO[C@@H](N)C1:

- 1: C1-S2-N5-C6 -72°; O8-C9-N10-H20 56°; S2 on N5 equatorial; N10 on C9 equatorial, 0.00
- 2: C1-S2-N5-C6 144°; O8-C9-N10-H20 57°; S2 on N5 equatorial; N10 on C9 equatorial, 5.40
- 3: C1-S2-N5-C6 85°; O8-C9-N10-H20 -61°; S2 on N5 equatorial; N10 on C9 equatorial, 6.93
- 4: C1-S2-N5-C6 78°; O8-C9-N10-H20 -50°; S2 on N5 axial; N10 on C9 axial, 12.84
- 5: C1-S2-N5-C6 -71°; O8-C9-N10-H20 -53°; S2 on N5 equatorial; N10 on C9 equatorial, 13.46

CS(=O)(=O)N1CCO[C@@H](S)C1:

- 1: C1-S2-N5-C6 72°; O8-C9-S10-H20 93°; S2 on N5 equatorial; S10 on C9 axial, 0.00
- 2: C1-S2-N5-C6 -72°; O8-C9-S10-H20 64°; S2 on N5 equatorial; S10 on C9 equatorial, 3.84
- 3: C1-S2-N5-C6 -71°; O8-C9-S10-H20 -68°; S2 on N5 equatorial; S10 on C9 equatorial, 5.82
- 4: C1-S2-N5-C6 -71°; O8-C9-S10-H20 -168°; S2 on N5 equatorial; S10 on C9 equatorial, 9.93
- 5: C1-S2-N5-C6 86°; O8-C9-S10-H20 68°; S2 on N5 equatorial; S10 on C9 equatorial, 10.40